Calculated conformers of C[Si](C)(CCC(=O)c1nnn[nH]1)n1cccc1/C=N/O (isolated molecules, atoms numbered as in the SMILES, hydrogens last, machine-learned potential, ±0.1 kcal/mol)

conformer: shape | ΔE (kcal/mol)
- 1: C1-Si2-C4-C5 -106°; Si2-C4-C5-C6 -179°; C4-C5-C6-O7 -86°; C5-C6-C8-N9 7°; C1-Si2-N13-C14 3°; hydrogen bond O20-H···N9 1.96 Å | 0.00
- 2: C1-Si2-C4-C5 33°; Si2-C4-C5-C6 -45°; C4-C5-C6-O7 128°; C5-C6-C8-N9 -2°; C1-Si2-N13-C14 116°; hydrogen bond O20-H···O7 1.91 Å | 1.88
- 3: C1-Si2-C4-C5 178°; Si2-C4-C5-C6 -69°; C4-C5-C6-O7 -63°; C5-C6-C8-N9 7°; C1-Si2-N13-C14 115° | 3.88
- 4: C1-Si2-C4-C5 62°; Si2-C4-C5-C6 170°; C4-C5-C6-O7 96°; C5-C6-C8-N9 -7°; C1-Si2-N13-C14 3° | 4.36
- 5: C1-Si2-C4-C5 171°; Si2-C4-C5-C6 -179°; C4-C5-C6-O7 -3°; C5-C6-C8-N9 -1°; C1-Si2-N13-C14 109° | 5.70